**Computed reaction energies (isolated molecules, 298.15 K, machine-learned potential, ±0.03 eV)**

reaction,type,reaction enthalpy (eV)
CC(C)(C)CNCCl + O (water) → CC(C)(C)CNCO + Cl (hydrogen chloride),exchange of chlorine for hydroxyl,0.270
CC(C)(C)CNCCl + C (methane) → CC(C)(C)C (neopentane) + CNCCl,exchange of groups with methane,0.169
CC(C)(C)CNCCl + ClCl (chlorine) → CC(C)(C)CNC(Cl)Cl + Cl (hydrogen chloride),chlorination of a saturated carbon,-1.161
CC(C)(C)CNCCl + C (methane) → CC (ethane) + CC(C)CNCCl,exchange of groups with methane,0.221
CC(C)(C)CNCCl + ClCl (chlorine) → CC(C)(CCl)CNCCl + Cl (hydrogen chloride),chlorination of a saturated carbon,-1.266
CC(C)(C)CNCF + ClCl (chlorine) → CC(C)(C)CNC(F)Cl + Cl (hydrogen chloride),chlorination of a saturated carbon,-1.312
CC(C)(C)CNCF + C (methane) → CC (ethane) + CC(C)CNCF,exchange of groups with methane,0.223
CC(C)(C)CNCF + ClCl (chlorine) → CC(C)(C)C(Cl)NCF + Cl (hydrogen chloride),chlorination of a saturated carbon,-1.379
CC(C)(C)CNCF + C (methane) → CC(C)C (isobutane) + CCNCF,exchange of groups with methane,0.213
CC(C)(C)CNCN + ClCl (chlorine) → CC(C)(CCl)CNCN + Cl (hydrogen chloride),chlorination of a saturated carbon,-1.289
CC(C)(C)CNCN + ClCl (chlorine) → CC(C)(C)C(Cl)NCN + Cl (hydrogen chloride),chlorination of a saturated carbon,-1.558
CC(C)(C)CNCN + C (methane) → CC (ethane) + CC(C)CNCN,exchange of groups with methane,0.239